Bond dissociation enthalpies (calculated, isolated molecules, 298.15 K, ±2 kJ/mol)

CN(C)COC(=O)C(N)[N+](=O)[O-]

{"bond": "C-N", "radicals_formed": "CN(C)COC(=O)[CH]N + O=[N+][O-]", "bond_dissociation_enthalpy_kj_per_mol": 182.1}
{"bond": "C-C", "radicals_formed": "CN(C)CO[C]=O + N[CH][N+](=O)[O-]", "bond_dissociation_enthalpy_kj_per_mol": 306.8}
{"bond": "C-H", "radicals_formed": "CN(C)COC(=O)[C](N)[N+](=O)[O-] + [H]", "bond_dissociation_enthalpy_kj_per_mol": 344.1}
{"bond": "C-N", "radicals_formed": "[CH3] + C[N]COC(=O)C(N)[N+](=O)[O-]", "bond_dissociation_enthalpy_kj_per_mol": 348.5}
{"bond": "C-N", "radicals_formed": "C[N]C + [CH2]OC(=O)C(N)[N+](=O)[O-]", "bond_dissociation_enthalpy_kj_per_mol": 360.3}
{"bond": "C-N", "radicals_formed": "CN(C)COC(=O)[CH][N+](=O)[O-] + [NH2]", "bond_dissociation_enthalpy_kj_per_mol": 380.6}
{"bond": "C-O", "radicals_formed": "[CH2]N(C)C + NC(C([O])=O)[N+](=O)[O-]", "bond_dissociation_enthalpy_kj_per_mol": 382.1}
{"bond": "C-H", "radicals_formed": "[CH2]N(C)COC(=O)C(N)[N+](=O)[O-] + [H]", "bond_dissociation_enthalpy_kj_per_mol": 395.2}
{"bond": "C-H", "radicals_formed": "CN(C)[CH]OC(=O)C(N)[N+](=O)[O-] + [H]", "bond_dissociation_enthalpy_kj_per_mol": 407.9}
{"bond": "C-O", "radicals_formed": "CN(C)C[O] + NC([C]=O)[N+](=O)[O-]", "bond_dissociation_enthalpy_kj_per_mol": 433.0}
{"bond": "N-H", "radicals_formed": "CN(C)COC(=O)C([NH])[N+](=O)[O-] + [H]", "bond_dissociation_enthalpy_kj_per_mol": 442.2}

Sc1cccc(NCCl)c1

{"bond": "C-N", "radicals_formed": "[NH]c1cccc(S)c1 + [CH2]Cl", "bond_dissociation_enthalpy_kj_per_mol": 313.8}
{"bond": "C-Cl", "radicals_formed": "[CH2]Nc1cccc(S)c1 + [Cl]", "bond_dissociation_enthalpy_kj_per_mol": 328.1}
{"bond": "S-H", "radicals_formed": "[S]c1cccc(NCCl)c1 + [H]", "bond_dissociation_enthalpy_kj_per_mol": 337.1}
{"bond": "C-S", "radicals_formed": "[SH] + ClCNc1c[c]ccc1", "bond_dissociation_enthalpy_kj_per_mol": 367.4}
{"bond": "N-H", "radicals_formed": "Sc1cccc([N]CCl)c1 + [H]", "bond_dissociation_enthalpy_kj_per_mol": 386.4}
{"bond": "C-H", "radicals_formed": "Sc1cccc(N[CH]Cl)c1 + [H]", "bond_dissociation_enthalpy_kj_per_mol": 396.7}
{"bond": "C-N", "radicals_formed": "Sc1c[c]ccc1 + [NH]CCl", "bond_dissociation_enthalpy_kj_per_mol": 430.0}
{"bond": "C-H", "radicals_formed": "Sc1c[c]cc(NCCl)c1 + [H]", "bond_dissociation_enthalpy_kj_per_mol": 471.5}
{"bond": "C-H", "radicals_formed": "Sc1[c]c(NCCl)ccc1 + [H]", "bond_dissociation_enthalpy_kj_per_mol": 472.4}
{"bond": "C-H", "radicals_formed": "Sc1[c]ccc(NCCl)c1 + [H]", "bond_dissociation_enthalpy_kj_per_mol": 476.5}
{"bond": "C-H", "radicals_formed": "Sc1cc[c]c(NCCl)c1 + [H]", "bond_dissociation_enthalpy_kj_per_mol": 477.1}

FC(F)(F)CCCCCC(F)(F)F

{"bond": "C-C", "radicals_formed": "[CH2]CC(F)(F)F + [CH2]CCC(F)(F)F", "bond_dissociation_enthalpy_kj_per_mol": 374.2}
{"bond": "C-C", "radicals_formed": "[CH2]C(F)(F)F + [CH2]CCCC(F)(F)F", "bond_dissociation_enthalpy_kj_per_mol": 385.5}
{"bond": "C-H", "radicals_formed": "FC(F)(F)CC[CH]CCC(F)(F)F + [H]", "bond_dissociation_enthalpy_kj_per_mol": 413.7}
{"bond": "C-H", "radicals_formed": "FC(F)(F)C[CH]CCCC(F)(F)F + [H]", "bond_dissociation_enthalpy_kj_per_mol": 416.5}
{"bond": "C-C", "radicals_formed": "F[C](F)F + [CH2]CCCCC(F)(F)F", "bond_dissociation_enthalpy_kj_per_mol": 422.0}
{"bond": "C-H", "radicals_formed": "FC(F)(F)[CH]CCCCC(F)(F)F + [H]", "bond_dissociation_enthalpy_kj_per_mol": 425.5}
{"bond": "C-F", "radicals_formed": "[F] + F[C](F)CCCCCC(F)(F)F", "bond_dissociation_enthalpy_kj_per_mol": 532.2}

C=CC(c1ccccc1)S(C)=O

{"bond": "C-S", "radicals_formed": "C=C[CH]c1ccccc1 + C[S]=O", "bond_dissociation_enthalpy_kj_per_mol": 138.5}
{"bond": "C-S", "radicals_formed": "C=CC([S]=O)c1ccccc1 + [CH3]", "bond_dissociation_enthalpy_kj_per_mol": 231.6}
{"bond": "C-H", "radicals_formed": "C=C[C](c1ccccc1)S(C)=O + [H]", "bond_dissociation_enthalpy_kj_per_mol": 340.5}
{"bond": "C-C", "radicals_formed": "C=C[CH]S(C)=O + [c]1ccccc1", "bond_dissociation_enthalpy_kj_per_mol": 371.7}
{"bond": "C-C", "radicals_formed": "[CH]=C + CS(=O)[CH]c1ccccc1", "bond_dissociation_enthalpy_kj_per_mol": 380.2}
{"bond": "C-H", "radicals_formed": "[CH2]S(=O)C(C=C)c1ccccc1 + [H]", "bond_dissociation_enthalpy_kj_per_mol": 423.7}
{"bond": "C-H", "radicals_formed": "C=[C]C(c1ccccc1)S(C)=O + [H]", "bond_dissociation_enthalpy_kj_per_mol": 448.4}
{"bond": "C-H", "radicals_formed": "[CH]=CC(c1ccccc1)S(C)=O + [H]", "bond_dissociation_enthalpy_kj_per_mol": 467.8}
{"bond": "C-H", "radicals_formed": "C=CC(c1c[c]ccc1)S(C)=O + [H]", "bond_dissociation_enthalpy_kj_per_mol": 472.1}
{"bond": "C-H", "radicals_formed": "C=CC(c1[c]cccc1)S(C)=O + [H]", "bond_dissociation_enthalpy_kj_per_mol": 472.4}
{"bond": "C-H", "radicals_formed": "C=CC(c1cc[c]cc1)S(C)=O + [H]", "bond_dissociation_enthalpy_kj_per_mol": 473.0}